Distorted molecules, calculated forces (nN, ±0.014) and positions (pm). Atoms in the order of the SMILES, hydrogens last

COP(=O)(OC)Oc1cccc(CF)c1:

Energy above the relaxed shape: 1835 zJ

atom Fx Fy Fz x y z
C1 7.457 7.626 -11.590 284.2 131.8 -242.3
O2 25.013 17.604 -6.066 280.9 99.8 -118.1
P3 -20.454 -24.886 19.814 185.8 33.5 -59.3
O4 -1.523 -3.806 -2.951 147.7 -87.7 -124.8
O5 -8.033 14.807 -5.098 238.2 -19.8 89.1
C6 6.280 -9.643 -8.245 312.7 -116.6 122.6
O7 -6.857 3.600 6.089 69.2 128.4 -49.5
C8 -4.875 -5.473 -6.591 -51.4 91.5 32.3
C9 -2.728 -10.198 -4.950 -130.4 175.5 107.6
C10 -5.358 -0.530 5.904 -254.6 132.1 157.2
C11 24.177 7.291 -8.842 -326.2 11.9 131.0
C12 -6.773 -1.656 1.161 -250.0 -68.5 34.8
C13 24.652 1.702 -1.947 -332.8 -194.7 -19.3
F14 -24.297 0.761 6.724 -441.5 -194.9 19.1
C15 1.270 12.745 12.147 -134.8 -36.5 -22.2
H16 0.196 -0.728 -1.252 277.2 43.8 -301.7
H17 -4.264 -3.889 1.077 392.2 198.4 -267.4
H18 -1.275 -0.564 1.063 217.3 209.5 -278.9
H19 3.037 2.116 2.606 263.7 -212.0 66.2
H20 -0.311 -1.890 8.654 310.2 -117.8 220.0
H21 -2.764 -0.844 -0.395 426.6 -100.9 100.1
H22 5.714 10.865 6.337 -84.4 240.3 155.8
H23 1.841 -1.056 -4.095 -299.8 189.0 252.9
H24 -17.339 -5.017 6.040 -407.7 -15.2 154.2
H25 -0.389 -0.657 -3.887 -313.6 -190.1 -121.0
H26 1.432 -1.045 -0.693 -282.3 -279.0 26.4
H27 6.169 -7.232 -11.015 -93.8 -76.6 -94.4

COC(=O)CNC(=O)Cc1ccc(C)cc1:

Energy above the relaxed shape: 114 zJ

atom Fx Fy Fz x y z
C1 -2.182 -0.841 -2.914 484.2 -149.6 -2.1
O2 -1.193 0.954 0.134 383.8 -175.1 96.0
C3 2.612 0.924 -2.981 262.8 -118.8 68.4
O4 -0.212 -1.577 3.004 242.9 -55.4 -35.1
C5 0.565 -0.912 1.032 168.0 -145.7 179.2
N6 -5.473 4.082 -3.189 45.1 -87.7 150.2
C7 1.858 -3.094 0.195 -61.9 -88.7 237.2
O8 -0.568 1.273 -0.322 -51.3 -154.7 340.6
C9 3.489 0.028 -1.459 -194.4 -21.6 198.0
C10 0.413 2.730 0.299 -193.5 35.1 59.9
C11 1.054 2.441 -2.316 -234.4 -35.2 -50.1
C12 -2.427 -5.826 2.307 -229.6 23.9 -181.8
C13 0.996 5.260 -0.997 -191.4 149.9 -197.5
C14 1.195 -1.442 -2.679 -195.2 216.7 -332.5
C15 0.154 -1.045 -0.186 -150.8 227.6 -85.2
C16 -0.378 -0.075 -0.997 -149.9 170.0 40.8
H17 0.682 0.879 1.452 449.6 -193.7 -99.9
H18 1.490 -0.786 0.854 570.8 -200.8 28.8
H19 -0.174 0.323 0.298 503.3 -44.3 -17.7
H20 0.403 -0.039 0.003 207.2 -107.1 273.2
H21 0.339 -0.317 0.014 157.1 -253.1 193.1
H22 0.936 -1.366 2.476 30.4 -38.5 57.9
H23 -0.843 1.232 1.007 -204.5 53.5 272.2
H24 -1.553 -1.568 0.655 -269.5 -94.4 206.7
H25 -0.871 -2.312 0.062 -266.7 -133.7 -37.8
H26 0.831 1.022 0.736 -270.4 -38.1 -264.2
H27 0.142 1.130 1.638 -233.7 146.8 -412.7
H28 -1.041 0.164 0.817 -92.0 238.2 -369.7
H29 0.064 -0.219 0.350 -252.8 309.3 -337.1
H30 -0.314 -0.625 0.186 -117.4 330.6 -100.7
H31 0.004 -0.399 0.524 -118.7 233.5 122.4